Conformers, computed (gas phase, atoms numbered as in the SMILES, hydrogens last, from a machine-learned potential, ±0.1 kcal/mol)

C#CC/C(O)=C\C(=O)CCl

conformer: shape, relative energy (kcal/mol)
1: C2-C3-C4-O5 -2°; C3-C4-O5-H14 1°; C4-C6-C7-O8 1°; C6-C7-C9-Cl10 48°, 0.00
2: C2-C3-C4-O5 72°; C3-C4-O5-H14 -177°; C4-C6-C7-O8 -2°; C6-C7-C9-Cl10 -40°, 2.96
3: C2-C3-C4-O5 73°; C3-C4-O5-H14 -177°; C4-C6-C7-O8 -2°; C6-C7-C9-Cl10 -46°, 2.96

C=CN1C[C@@H]1[Si](C)(C)C

1: C1-C2-N3-C4 152°; C4-C5-Si6-C7 -17°, 0.00
2: C1-C2-N3-C4 -41°; C4-C5-Si6-C7 -137°, 0.03
3: C1-C2-N3-C4 -161°; C4-C5-Si6-C7 109°, 2.93

CS(=O)(=O)c1cccc(-c2cccs2)c1

1: C1-S2-C5-C6 88°; C8-C9-C10-C11 154°, 0.00
2: C1-S2-C5-C6 91°; C8-C9-C10-C11 -157°, 0.21
3: C1-S2-C5-C6 -90°; C8-C9-C10-C11 -26°, 0.26
4: C1-S2-C5-C6 -88°; C8-C9-C10-C11 27°, 0.30